Calculated tautomers (gas phase, 298.15 K, machine-learned potential, ±1.7 kJ/mol):

tautomer A	tautomer B	ΔH (A to B) (kJ/mol)	ΔG (A to B) (kJ/mol)	B at equilibrium (%)
[O-][N+](O)=CC(O)CO	O=[N+]([O-])CC(O)CO	-50.2	-51.0	>99
C=CC=C(O)C=CCO	C=CCC(=O)C=CCO	-12.6	-10.9	99
CC=CC(=O)C=CCO	C=CCC(=O)C=CCO	19.2	23.4	<1
C=C(O)C(=O)C=CCO	CC(=O)C(=O)C=CCO	-18.5	-22.8	>99
COC=C(O)C=CCO	COCC(=O)C=CCO	-18.9	-20.5	>99